Conformers of O=[N+]([O-])c1cc[nH]c1OCOCCCc1ccncn1 (calculated, isolated molecules, atoms numbered as in the SMILES, hydrogens last, from a machine-learned potential, ±0.004 eV)

| conformer | shape | relative energy (eV) |
| --- | --- | --- |
| 1 | O1-N2-C4-C5 20°; N7-C8-O9-C10 -143°; C8-O9-C10-O11 34°; O9-C10-O11-C12 70°; C10-O11-C12-C13 -172° | 0.000 |
| 2 | O1-N2-C4-C5 1°; N7-C8-O9-C10 -20°; C8-O9-C10-O11 66°; O9-C10-O11-C12 87°; C10-O11-C12-C13 -68°; hydrogen bond N7-H···O11 2.10 Å | 0.011 |
| 3 | O1-N2-C4-C5 3°; N7-C8-O9-C10 113°; C8-O9-C10-O11 -59°; O9-C10-O11-C12 139°; C10-O11-C12-C13 -78° | 0.012 |
| 4 | O1-N2-C4-C5 1°; N7-C8-O9-C10 -33°; C8-O9-C10-O11 71°; O9-C10-O11-C12 69°; C10-O11-C12-C13 176°; hydrogen bond N7-H···O11 2.14 Å | 0.016 |
| 5 | O1-N2-C4-C5 -180°; N7-C8-O9-C10 -28°; C8-O9-C10-O11 69°; O9-C10-O11-C12 68°; C10-O11-C12-C13 -178°; hydrogen bond N7-H···O11 2.13 Å | 0.060 |